Vibrations, calculated (isolated molecules, harmonic)

CN(C)[C@@H]1CCc2ccoc21, C9H13NO

Frequencies (harmonic, cm-1): 70, 97, 131, 228, 246, 268, 273, 300, 360, 393, 460, 509, 609, 618, 677, 710, 742, 759, 845, 861, 883, 921, 927, 1006, 1039, 1049, 1066, 1071, 1087, 1122, 1156, 1174, 1193, 1224, 1237, 1251, 1265, 1290, 1313, 1334, 1358, 1398, 1442, 1465, 1471, 1486, 1491, 1503, 1509, 1515, 1522, 1526, 1661, 2960, 2971, 3042, 3062, 3074, 3075, 3081, 3088, 3118, 3124, 3127, 3255, 3285
Zero-point energy: 130.6 kcal/mol
Entropy at 298.15 K (vibrations below 60 cm^-1 counted as 60): 405.3 J/(mol K)
Rotational constants (GHz): 1.725, 1.069, 0.805

C=C(C)C[C@@](O)(C#N)c1ccc(F)cc1, C12H12FNO

Frequencies (harmonic, cm-1): 27, 46, 63, 107, 130, 155, 184, 193, 207, 245, 316, 365, 388, 414, 421, 429, 444, 456, 467, 498, 544, 596, 617, 642, 690, 729, 786, 816, 833, 843, 859, 919, 933, 946, 964, 985, 1003, 1025, 1035, 1074, 1093, 1112, 1130, 1180, 1218, 1252, 1269, 1305, 1324, 1328, 1347, 1408, 1422, 1444, 1452, 1476, 1493, 1506, 1553, 1646, 1660, 1691, 2281, 3037, 3054, 3107, 3112, 3137, 3139, 3184, 3212, 3219, 3226, 3230, 3737
Zero-point energy: 133.5 kcal/mol
Entropy at 298.15 K (vibrations below 60 cm^-1 counted as 60): 495.7 J/(mol K)
Rotational constants (GHz): 1.321, 0.320, 0.296

FC(F)(F)c1ccc(C2=C[C@@H]2S)cc1, C10H7F3S

Frequencies (harmonic, cm-1): 2, 43, 48, 78, 130, 155, 187, 228, 267, 335, 354, 398, 410, 441, 494, 516, 540, 587, 602, 643, 701, 711, 744, 765, 791, 855, 864, 894, 928, 981, 994, 1012, 1037, 1062, 1089, 1124, 1148, 1180, 1201, 1209, 1238, 1304, 1327, 1339, 1357, 1441, 1550, 1620, 1664, 1809, 2698, 3110, 3193, 3196, 3213, 3216, 3293
Zero-point energy: 89.1 kcal/mol
Entropy at 298.15 K (vibrations below 60 cm^-1 counted as 60): 478.0 J/(mol K)
Rotational constants (GHz): 1.737, 0.241, 0.224

COC(=O)OB(O)[C@@H]1CCCC[C@@H]2CCC[C@@H]2[C@H]1C#N, C14H22BNO4

Frequencies (harmonic, cm-1): 24, 34, 46, 67, 78, 90, 111, 117, 142, 150, 167, 194, 210, 218, 230, 239, 248, 294, 339, 343, 368, 386, 413, 464, 470, 525, 531, 558, 578, 621, 658, 666, 742, 759, 794, 803, 814, 831, 833, 848, 881, 891, 916, 936, 942, 965, 968, 998, 1021, 1029, 1037, 1057, 1072, 1089, 1096, 1107, 1134, 1137, 1140, 1168, 1179, 1191, 1204, 1221, 1231, 1240, 1250, 1254, 1283, 1292, 1304, 1312, 1319, 1327, 1336, 1343, 1357, 1362, 1367, 1377, 1378, 1384, 1392, 1400, 1415, 1457, 1488, 1490, 1491, 1497, 1500, 1504, 1508, 1509, 1513, 1523, 1776, 2279, 3010, 3017, 3019, 3026, 3031, 3039, 3045, 3047, 3050, 3055, 3061, 3062, 3069, 3073, 3084, 3088, 3102, 3110, 3118, 3159, 3191, 3677
Zero-point energy: 225.8 kcal/mol
Entropy at 298.15 K (vibrations below 60 cm^-1 counted as 60): 602.1 J/(mol K)
Rotational constants (GHz): 0.505, 0.215, 0.192